Conformers, computed (gas phase, atoms numbered as in the SMILES, hydrogens last, machine-learned potential, ±0.4 kJ/mol)

CC(=O)OCNS(=O)(=O)c1cccc(CN)c1:

{"conformer": "1", "shape": "C1-C2-O4-C5 175°; C2-O4-C5-N6 -64°; O4-C5-N6-S7 -71°; C5-N6-S7-O8 -174°; N6-S7-C10-C11 79°", "relative_energy_kj_per_mol": 0.0}
{"conformer": "2", "shape": "C1-C2-O4-C5 -176°; C2-O4-C5-N6 64°; O4-C5-N6-S7 70°; C5-N6-S7-O8 43°; N6-S7-C10-C11 104°", "relative_energy_kj_per_mol": 0.1}
{"conformer": "3", "shape": "C1-C2-O4-C5 -177°; C2-O4-C5-N6 66°; O4-C5-N6-S7 65°; C5-N6-S7-O8 34°; N6-S7-C10-C11 -75°; hydrogen bond N6-H···O3 2.30 Å", "relative_energy_kj_per_mol": 11.1}
{"conformer": "4", "shape": "C1-C2-O4-C5 -177°; C2-O4-C5-N6 65°; O4-C5-N6-S7 65°; C5-N6-S7-O8 -99°; N6-S7-C10-C11 104°; hydrogen bond N6-H···O3 2.29 Å", "relative_energy_kj_per_mol": 11.1}
{"conformer": "5", "shape": "C1-C2-O4-C5 -179°; C2-O4-C5-N6 68°; O4-C5-N6-S7 113°; C5-N6-S7-O8 -167°; N6-S7-C10-C11 86°", "relative_energy_kj_per_mol": 13.8}

COC(=O)C[C@@]1(C#N)C[C@H](SC)C[C@@H](N(C)C)C1:

{"conformer": "1", "shape": "C1-O2-C3-O4 3°; O2-C3-C5-C6 117°; C3-C5-C6-C7 -52°; C9-C10-S11-C12 50°; C13-C14-N15-C16 72°; C5 on C6 equatorial; C7 on C6 axial; S11 on C10 axial; N15 on C14 equatorial", "relative_energy_kj_per_mol": 0.0}
{"conformer": "2", "shape": "C1-O2-C3-O4 0°; O2-C3-C5-C6 110°; C3-C5-C6-C7 -174°; C9-C10-S11-C12 162°; C13-C14-N15-C16 72°; C5 on C6 equatorial; C7 on C6 axial; S11 on C10 axial; N15 on C14 equatorial", "relative_energy_kj_per_mol": 1.8}
{"conformer": "3", "shape": "C1-O2-C3-O4 3°; O2-C3-C5-C6 107°; C3-C5-C6-C7 -56°; C9-C10-S11-C12 158°; C13-C14-N15-C16 -74°; C5 on C6 equatorial; C7 on C6 axial; S11 on C10 axial; N15 on C14 equatorial", "relative_energy_kj_per_mol": 2.2}
{"conformer": "4", "shape": "C1-O2-C3-O4 0°; O2-C3-C5-C6 -97°; C3-C5-C6-C7 -174°; C9-C10-S11-C12 74°; C13-C14-N15-C16 -58°", "relative_energy_kj_per_mol": 8.0}
{"conformer": "5", "shape": "C1-O2-C3-O4 3°; O2-C3-C5-C6 99°; C3-C5-C6-C7 -55°; C9-C10-S11-C12 74°; C13-C14-N15-C16 -56°", "relative_energy_kj_per_mol": 8.4}

NCCN(C=O)CC=O:

{"conformer": "1", "shape": "H10-N1-C2-C3 -164°; N1-C2-C3-N4 -62°; C2-C3-N4-C5 99°; C3-N4-C5-O6 -175°; C3-N4-C7-C8 98°; hydrogen bond N1-H···O9 2.24 Å", "relative_energy_kj_per_mol": 0.0}
{"conformer": "2", "shape": "H10-N1-C2-C3 -84°; N1-C2-C3-N4 61°; C2-C3-N4-C5 99°; C3-N4-C5-O6 179°; C3-N4-C7-C8 115°; hydrogen bond N1-H···O9 2.15 Å", "relative_energy_kj_per_mol": 5.6}
{"conformer": "3", "shape": "H10-N1-C2-C3 76°; N1-C2-C3-N4 72°; C2-C3-N4-C5 100°; C3-N4-C5-O6 6°; C3-N4-C7-C8 84°", "relative_energy_kj_per_mol": 8.6}
{"conformer": "4", "shape": "H10-N1-C2-C3 55°; N1-C2-C3-N4 -60°; C2-C3-N4-C5 116°; C3-N4-C5-O6 174°; C3-N4-C7-C8 -76°", "relative_energy_kj_per_mol": 9.3}
{"conformer": "5", "shape": "H10-N1-C2-C3 69°; N1-C2-C3-N4 -59°; C2-C3-N4-C5 99°; C3-N4-C5-O6 1°; C3-N4-C7-C8 92°", "relative_energy_kj_per_mol": 10.8}

C1CC[C@@]23OCN[C@@H]2NCCC[C@@H]3C1:

{"conformer": "1", "shape": "O5 on C4 axial; C8 on C4 equatorial; C12 on C13 equatorial", "relative_energy_kj_per_mol": 0.0}
{"conformer": "2", "shape": "O5 on C4 axial; C8 on C4 equatorial; C12 on C13 equatorial", "relative_energy_kj_per_mol": 11.1}
{"conformer": "3", "shape": "differs in other angles", "relative_energy_kj_per_mol": 23.2}
{"conformer": "4", "shape": "differs in other angles", "relative_energy_kj_per_mol": 36.5}
{"conformer": "5", "shape": "differs in other angles", "relative_energy_kj_per_mol": 43.4}

C1CC[C@@]23OCN[C@@H]2NCCC[C@H]3C1:

{"conformer": "1", "shape": "O5 on C4 axial; C8 on C4 equatorial; C12 on C13 axial", "relative_energy_kj_per_mol": 0.0}
{"conformer": "2", "shape": "O5 on C4 equatorial; C8 on C4 axial; C12 on C13 equatorial", "relative_energy_kj_per_mol": 4.0}
{"conformer": "3", "shape": "differs in other angles", "relative_energy_kj_per_mol": 5.3}
{"conformer": "4", "shape": "differs in other angles", "relative_energy_kj_per_mol": 12.4}
{"conformer": "5", "shape": "differs in other angles", "relative_energy_kj_per_mol": 26.4}

C1CC[C@@]23OCN[C@H]2NCCC[C@@H]3C1:

{"conformer": "1", "shape": "O5 on C4 axial; C8 on C4 equatorial; C12 on C13 equatorial", "relative_energy_kj_per_mol": 0.0}
{"conformer": "2", "shape": "differs in other angles", "relative_energy_kj_per_mol": 6.9}
{"conformer": "3", "shape": "O5 on C4 axial; C8 on C4 equatorial; C12 on C13 equatorial", "relative_energy_kj_per_mol": 13.5}
{"conformer": "4", "shape": "differs in other angles", "relative_energy_kj_per_mol": 16.5}
{"conformer": "5", "shape": "differs in other angles", "relative_energy_kj_per_mol": 26.4}